Enthalpies of homolysis, computed (isolated molecules, 298.15 K, from a machine-learned potential, ±0.019 eV):

**C[Si](C)(C)CCCl**

bond: radicals formed | enthalpy of homolysis (eV)
C-H: [CH2][Si](C)(C)CCCl + hydrogen atom, [H] | 4.389
C-H: C[Si](C)(C)[CH]CCl + hydrogen atom, [H] | 4.235
C-H: C[Si](C)(C)C[CH]Cl + hydrogen atom, [H] | 4.143
C-Si: methyl radical, [CH3] + C[Si](C)CCCl | 4.037
C-Si: C[Si](C)C + [CH2]CCl | 3.915
C-C: [CH2][Si](C)(C)C + [CH2]Cl | 3.743
C-Cl: [CH2]C[Si](C)(C)C + chlorine atom, [Cl] | 3.592

**C[Si](C)(C)CCF**

C-F: [CH2]C[Si](C)(C)C + fluorine atom, [F] | 4.822
C-H: [CH2][Si](C)(C)CCF + hydrogen atom, [H] | 4.389
C-H: C[Si](C)(C)C[CH]F + hydrogen atom, [H] | 4.246
C-H: C[Si](C)(C)[CH]CF + hydrogen atom, [H] | 4.237
C-Si: methyl radical, [CH3] + C[Si](C)CCF | 4.035
C-Si: C[Si](C)C + [CH2]CF | 3.973
C-C: [CH2][Si](C)(C)C + [CH2]F | 3.897

**C[Si](C)(C)CCO**

O-H: C[Si](C)(C)CC[O] + hydrogen atom, [H] | 4.557
C-H: [CH2][Si](C)(C)CCO + hydrogen atom, [H] | 4.391
C-H: C[Si](C)(C)[CH]CO + hydrogen atom, [H] | 4.255
C-H: C[Si](C)(C)C[CH]O + hydrogen atom, [H] | 4.055
C-Si: methyl radical, [CH3] + C[Si](C)CCO | 4.023
C-O: [CH2]C[Si](C)(C)C + hydroxyl radical, [OH] | 3.976
C-Si: C[Si](C)C + [CH2]CO | 3.917
C-C: [CH2][Si](C)(C)C + [CH2]O | 3.634

**ClCCC1CCC1**

C-H: ClCCC1[CH]CC1 + hydrogen atom, [H] | 4.360
C-H: ClCCC1C[CH]C1 + hydrogen atom, [H] | 4.341
C-H: ClCC[C]1CCC1 + hydrogen atom, [H] | 4.285
C-H: ClC[CH]C1CCC1 + hydrogen atom, [H] | 4.252
C-H: Cl[CH]CC1CCC1 + hydrogen atom, [H] | 4.232
C-C: [CH2]CCl + [CH]1CCC1 | 3.919
C-C: [CH2]Cl + [CH2]C1CCC1 | 3.818
C-Cl: chlorine atom, [Cl] + [CH2]CC1CCC1 | 3.697